**Geometry and vibrations (calculated, gas phase, Å, at the energy minimum)**

NCc1ccc(N)nn1, C5H8N4:

Frequencies (harmonic, cm-1): 45, 114, 211, 249, 321, 345, 372, 425, 440, 504, 581, 619, 654, 763, 782, 844, 857, 870, 988, 997, 1051, 1063, 1102, 1133, 1175, 1198, 1278, 1297, 1343, 1414, 1420, 1502, 1512, 1605, 1634, 1658, 1663, 3032, 3075, 3187, 3214, 3504, 3574, 3592, 3689
Zero-point energy: 87.1 kcal/mol
Entropy at 298.15 K (vibrations below 60 cm^-1 counted as 60): 374.0 J/(mol K)
Rotational constants (GHz): 4.838, 1.011, 0.871

17
C5H8N4
H 2.044 3.275 -0.756
C -0.654 1.515 -0.160
H -1.929 -0.154 0.290
C 0.673 1.840 -0.500
C 0.093 -0.740 -0.175
C -0.153 -2.215 -0.031
H 0.811 -2.719 -0.122
H 0.549 3.849 -0.230
H -0.266 -2.334 2.004
N -0.876 -2.488 1.212
C -0.943 0.191 0.012
N 1.045 3.146 -0.750
N 1.622 0.925 -0.646
H -0.783 -2.553 -0.856
H -1.158 -3.458 1.245
N 1.325 -0.370 -0.487
H -1.401 2.288 -0.050

Nc1ccc(C(=O)O)nn1, C5H5N3O2:

Frequencies (harmonic, cm-1): 96, 107, 191, 274, 358, 368, 392, 403, 474, 531, 563, 622, 664, 720, 738, 778, 811, 863, 867, 1009, 1048, 1081, 1125, 1156, 1230, 1285, 1344, 1399, 1439, 1498, 1609, 1629, 1659, 1833, 3198, 3227, 3594, 3625, 3719
Zero-point energy: 67.9 kcal/mol
Entropy at 298.15 K (vibrations below 60 cm^-1 counted as 60): 373.3 J/(mol K)
Rotational constants (GHz): 3.902, 0.858, 0.703

15
C5H5N3O2
H -0.759 -0.859 2.840
O 2.062 -1.587 2.197
C 1.173 -0.340 -0.233
C 0.935 -1.175 2.137
H 2.195 -0.686 -0.236
H 1.112 0.442 -2.230
C 0.584 0.272 -1.302
O 0.071 -1.263 3.148
H -0.911 1.722 -2.901
C -0.759 0.678 -1.158
N -1.442 1.254 -2.191
N -1.459 0.490 -0.035
H -2.315 1.682 -1.938
N -0.872 -0.114 0.989
C 0.385 -0.516 0.911